**Calculated conformers (isolated molecules, atoms numbered as in the SMILES, hydrogens last, ±0.1 kcal/mol)**

**O=C(N[C@H]1CCCc2occc21)n1cncn1**

| conformer | shape | relative energy (kcal/mol) |
| --- | --- | --- |
| 1 | O1-C2-N3-C4 2°; C2-N3-C4-C5 79°; O1-C2-N13-C14 1° | 0.00 |
| 2 | O1-C2-N3-C4 3°; C2-N3-C4-C5 82°; O1-C2-N13-C14 -1° | 0.47 |
| 3 | O1-C2-N3-C4 -8°; C2-N3-C4-C5 153°; O1-C2-N13-C14 -2° | 0.88 |
| 4 | O1-C2-N3-C4 5°; C2-N3-C4-C5 -66°; O1-C2-N13-C14 0° | 2.52 |
| 5 | O1-C2-N3-C4 5°; C2-N3-C4-C5 -80°; O1-C2-N13-C14 1°; hydrogen bond N3-H···N17 2.17 Å | 3.65 |

**O=C(N[C@H]1CCCc2sc(Cl)nc2N1)[C@H]1C[C@H]2CCCO[C@H]2N1**

| conformer | shape | relative energy (kcal/mol) |
| --- | --- | --- |
| 1 | O1-C2-N3-C4 -4°; C2-N3-C4-C5 168°; O1-C2-C15-C16 66°; C16 on C17 equatorial; N23 on C22 axial; hydrogen bond N3-H···N23 2.16 Å | 0.00 |
| 2 | O1-C2-N3-C4 -4°; C2-N3-C4-C5 159°; O1-C2-C15-C16 53°; C16 on C17 equatorial; N23 on C22 axial; hydrogen bond N3-H···N23 2.14 Å | 5.71 |
| 3 | O1-C2-N3-C4 -1°; C2-N3-C4-C5 94°; O1-C2-C15-C16 14°; C16 on C17 axial; N23 on C22 equatorial | 8.55 |
| 4 | O1-C2-N3-C4 3°; C2-N3-C4-C5 75°; O1-C2-C15-C16 -137°; C16 on C17 axial; N23 on C22 equatorial; hydrogen bond N23-H···O1 2.22 Å | 9.08 |
| 5 | O1-C2-N3-C4 4°; C2-N3-C4-C5 -52°; O1-C2-C15-C16 -133°; C16 on C17 axial; N23 on C22 equatorial; hydrogen bond N23-H···O1 2.21 Å | 10.66 |

**O=C(N[C@H]1CCCc2sc(Cl)nc2N1)[C@@H]1C[C@H]2CCCO[C@@H]2N1**

| conformer | shape | relative energy (kcal/mol) |
| --- | --- | --- |
| 1 | O1-C2-N3-C4 -10°; C2-N3-C4-C5 170°; O1-C2-C15-C16 -25°; C16 on C17 equatorial; N23 on C22 equatorial | 0.00 |
| 2 | O1-C2-N3-C4 -10°; C2-N3-C4-C5 170°; O1-C2-C15-C16 93°; C16 on C17 equatorial; N23 on C22 equatorial; hydrogen bond N23-H···O1 2.18 Å | 1.44 |
| 3 | O1-C2-N3-C4 2°; C2-N3-C4-C5 82°; O1-C2-C15-C16 -18°; C16 on C17 equatorial; N23 on C22 equatorial | 1.48 |
| 4 | O1-C2-N3-C4 4°; C2-N3-C4-C5 89°; O1-C2-C15-C16 91°; C16 on C17 equatorial; N23 on C22 equatorial; hydrogen bond N23-H···O1 2.17 Å | 1.71 |
| 5 | O1-C2-N3-C4 7°; C2-N3-C4-C5 84°; O1-C2-C15-C16 -14°; C16 on C17 equatorial; N23 on C22 equatorial | 2.45 |

**O=C(N[C@H]1CCCc2sccc21)[C@H]1O[C@H]1CCC1CCCCC1**

| conformer | shape | relative energy (kcal/mol) |
| --- | --- | --- |
| 1 | O1-C2-N3-C4 -3°; C2-N3-C4-C5 127°; O1-C2-C13-O14 -174°; O14-C15-C16-C17 153°; C15-C16-C17-C18 -179°; C17 on C18 equatorial | 0.00 |
| 2 | O1-C2-N3-C4 3°; C2-N3-C4-C5 80°; O1-C2-C13-O14 -173°; O14-C15-C16-C17 151°; C15-C16-C17-C18 -175°; C17 on C18 axial | 0.10 |
| 3 | O1-C2-N3-C4 -2°; C2-N3-C4-C5 142°; O1-C2-C13-O14 -178°; O14-C15-C16-C17 -66°; C15-C16-C17-C18 -179°; C17 on C18 axial | 0.40 |
| 4 | O1-C2-N3-C4 3°; C2-N3-C4-C5 80°; O1-C2-C13-O14 -23°; O14-C15-C16-C17 -64°; C15-C16-C17-C18 -56°; C17 on C18 equatorial | 4.55 |
| 5 | O1-C2-N3-C4 -6°; C2-N3-C4-C5 -60°; O1-C2-C13-O14 -171°; O14-C15-C16-C17 162°; C15-C16-C17-C18 172°; C17 on C18 axial; hydrogen bond N3-H···O14 2.21 Å | 5.93 |

**O=C(N[C@H]1CCCc2sccc21)[C@H]1O[C@@H]1CCC1CCCCC1**

| conformer | shape | relative energy (kcal/mol) |
| --- | --- | --- |
| 1 | O1-C2-N3-C4 2°; C2-N3-C4-C5 81°; O1-C2-C13-O14 176°; O14-C15-C16-C17 -50°; C15-C16-C17-C18 166°; C17 on C18 equatorial | 0.00 |
| 2 | O1-C2-N3-C4 -2°; C2-N3-C4-C5 145°; O1-C2-C13-O14 176°; O14-C15-C16-C17 77°; C15-C16-C17-C18 93°; C17 on C18 equatorial | 2.12 |
| 3 | O1-C2-N3-C4 -2°; C2-N3-C4-C5 78°; O1-C2-C13-O14 -44°; O14-C15-C16-C17 75°; C15-C16-C17-C18 -178°; C17 on C18 equatorial | 2.92 |
| 4 | O1-C2-N3-C4 1°; C2-N3-C4-C5 95°; O1-C2-C13-O14 -36°; O14-C15-C16-C17 77°; C15-C16-C17-C18 -174°; C17 on C18 equatorial | 3.55 |
| 5 | O1-C2-N3-C4 -1°; C2-N3-C4-C5 82°; O1-C2-C13-O14 176°; O14-C15-C16-C17 -160°; C15-C16-C17-C18 -176° | 6.28 |

**O=C(N[C@H]1CCCc2sccc21)[C@@H]1O[C@H]1CCC1CCCCC1**

| conformer | shape | relative energy (kcal/mol) |
| --- | --- | --- |
| 1 | O1-C2-N3-C4 -2°; C2-N3-C4-C5 121°; O1-C2-C13-O14 -177°; O14-C15-C16-C17 51°; C15-C16-C17-C18 -171°; C17 on C18 equatorial | 0.00 |
| 2 | O1-C2-N3-C4 -7°; C2-N3-C4-C5 151°; O1-C2-C13-O14 -179°; O14-C15-C16-C17 162°; C15-C16-C17-C18 178°; C17 on C18 axial | 0.65 |
| 3 | O1-C2-N3-C4 1°; C2-N3-C4-C5 -67°; O1-C2-C13-O14 -178°; O14-C15-C16-C17 -77°; C15-C16-C17-C18 -176°; C17 on C18 equatorial; hydrogen bond N3-H···O14 2.19 Å | 1.41 |
| 4 | O1-C2-N3-C4 -7°; C2-N3-C4-C5 143°; O1-C2-C13-O14 179°; O14-C15-C16-C17 11°; C15-C16-C17-C18 67°; C17 on C18 equatorial | 1.87 |
| 5 | O1-C2-N3-C4 4°; C2-N3-C4-C5 -79°; O1-C2-C13-O14 -175°; O14-C15-C16-C17 168°; C15-C16-C17-C18 -57°; C17 on C18 equatorial; hydrogen bond N3-H···O14 2.19 Å | 3.08 |